Tautomers, calculated (isolated molecules, 298.15 K, machine-learned potential, ±0.03 eV)

tautomer A: tautomer B | ΔH (A to B) (eV) | ΔG (A to B) (eV) | B at equilibrium (%)
- O=C(Nc1ccccc1F)NC1CCOC2CCNCCC12: OC(=NC1CCOC2CCNCCC12)Nc1ccccc1F | 0.793 | 0.798 | <1
- O=C(Nc1ccccc1F)NC1CCOC2CCNCCC12: OC(=Nc1ccccc1F)NC1CCOC2CCNCCC12 | 0.596 | 0.592 | <1
- O=C(Nc1ccccn1)C1CCC2CCCC2C1: OC(N=c1cccc[nH]1)=C1CCC2CCCC2C1 | 1.398 | 1.395 | <1
- O=C(Nc1ccccn1)C1CCC2CCCC2C1: O=C(N=c1cccc[nH]1)C1CCC2CCCC2C1 | 0.390 | 0.420 | <1
- O=C(Nc1ccccn1)C1CCC2CCCC2C1: OC(=Nc1ccccn1)C1CCC2CCCC2C1 | 0.288 | 0.311 | <1
- O=C(Nc1ccccn1)C1CCC2CCCC2C1: OC(Nc1ccccn1)=C1CCC2CCCC2C1 | 0.933 | 0.945 | <1
- O=C(Nc1ccccn1)Nc1c[nH]nn1: OC(=Nc1c[nH]nn1)N=c1cccc[nH]1 | 0.803 | 0.836 | <1
- O=C(Nc1ccccn1)Nc1c[nH]nn1: O=C(Nc1ccccn1)Nc1cnn[nH]1 | 0.022 | 0.028 | 25
- O=C(Nc1ccccn1)Nc1c[nH]nn1: OC(=Nc1cn[nH]n1)Nc1ccccn1 | 0.380 | 0.388 | <1
- O=C(Nc1ccccn1)Nc1c[nH]nn1: OC(=Nc1ccccn1)N=c1cn[nH][nH]1 | 1.470 | 1.499 | <1
- O=C(Nc1ccccn1)Nc1ncsn1: OC(=Nc1ncsn1)Nc1ccccn1 | 0.456 | 0.474 | <1
- O=C(Nc1ccccn1)Nc1ncsn1: OC(=Nc1ccccn1)Nc1ncsn1 | 0.517 | 0.532 | <1
- O=C(Nc1ccccn1)Nc1ncsn1: O=C(N=c1cccc[nH]1)N=c1ncs[nH]1 | 1.251 | 1.275 | <1
- O=C(Nc1ccccn1)Nc1ncsn1: O=C(N=c1cccc[nH]1)Nc1ncsn1 | 0.405 | 0.415 | <1
- O=C(Nc1ccccn1)c1ccc2ncccc2c1: O=C(N=c1cccc[nH]1)c1ccc2ncccc2c1 | 0.238 | 0.264 | <1
- O=C(Nc1ccccn1)c1ccc2ncccc2c1: OC(=Nc1ccccn1)c1ccc2ncccc2c1 | 0.177 | 0.202 | <1
- O=C(Nc1ccccn1)c1ccccc1: OC(=Nc1ccccn1)c1ccccc1 | 0.202 | 0.224 | <1
- O=C(Nc1ccccn1)c1ccccc1: O=C(N=c1cccc[nH]1)c1ccccc1 | 0.265 | 0.291 | <1